## Heats of reaction (calculated, gas phase, 298.15 K, ±3 kJ/mol)

reaction: type | ΔH (kJ/mol) | Gibbs energy of reaction (kJ/mol) | log10 K
- COc1cccc(C(=O)CC(C)C)c1 + water, O ⇌ COc1cccc(C(O)(O)CC(C)C)c1: hydration of the carbonyl group | -7 | 43 | -7.5
- COc1cccc(C(=O)CC(C)C)c1 + chlorine, ClCl ⇌ COc1cc(Cl)cc(C(=O)CC(C)C)c1 + hydrogen chloride, Cl: chlorination of the aromatic ring | -121 | -119 | 20.9
- COc1cccc(C(=O)CC(C)C)c1 + hydroxylamine, NO ⇌ COc1cccc(C(CC(C)C)=NO)c1 + water, O: oxime formation | -32 | -26 | 4.6
- COc1cccc(C(=O)CC(C)C)c1 + methylamine, CN ⇌ CN=C(CC(C)C)c1cccc(OC)c1 + water, O: imine formation with methylamine | 2 | 8 | -1.4
- COc1cccc(C(=O)CC(C)C)c1 + nitric acid, O[N+](=O)[O-] ⇌ COc1cc(C(=O)CC(C)C)cc([N+](=O)[O-])c1 + water, O: nitration of the aromatic ring with nitric acid | -125 | -119 | 20.8
- COc1cccc(C(=O)CC(C)C)c1 + hydrogen cyanide, C#N ⇌ COc1cccc(C(O)(C#N)CC(C)C)c1: addition of hydrogen cyanide to the carbonyl group | -27 | 21 | -3.7
- COc1cccc(C(=O)CC(C)C)c1 + methane, C ⇌ CCC(C)C + COc1cccc(C=O)c1: exchange of groups with methane | 37 | 26 | -4.6
- COc1cccc(C(=O)CC(C)C)c1 + chlorine, ClCl ⇌ COc1cccc(C(=O)CC(C)(C)Cl)c1 + hydrogen chloride, Cl: chlorination of a saturated carbon | -133 | -128 | 22.4
- CC(=O)NC=CBr + hydrogen chloride, Cl ⇌ CC(=O)NC(Cl)CBr: addition of hydrogen chloride to the C=C bond | -51 | -6 | 1.1
- CC(=O)NC=CBr + water, O ⇌ CC(=O)NC(O)CBr: addition of water to the C=C bond | -53 | -5 | 0.8
- CC(=O)NC=CBr + methane, C ⇌ ethane, CC + O=CNC=CBr: exchange of groups with methane | 39 | 39 | -6.8
- CC(=O)NC=CBr + 1,3-butadiene, C=CC=C ⇌ CC(=O)NC1CC=CCC1Br: Diels-Alder reaction with 1,3-butadiene | -169 | -106 | 18.6
- CC(=O)NC=CBr + bromine, BrBr ⇌ CC(=O)NC(Br)C(Br)Br: addition of bromine to the C=C bond | -89 | -40 | 7.1
- CC(=O)NC=CBr + hydrogen bromide, Br ⇌ CC(=O)NCC(Br)Br: addition of hydrogen bromide to the C=C bond | -46 | -1 | 0.2
- CC(=O)NC=CBr + water, O ⇌ CC(=O)NCC(O)Br: addition of water to the C=C bond | -54 | -4 | 0.6
- CC(=O)NC=CBr + hydrogen chloride, Cl ⇌ CC(=O)NCC(Cl)Br: addition of hydrogen chloride to the C=C bond | -39 | 6 | -1.0
- CS(=O)CC(O)C(O)CCO + methane, C ⇌ 1-propanol, CCCO + CS(=O)CC(O)CO: exchange of groups with methane | 35 | 25 | -4.3
- CS(=O)CC(O)C(O)CCO ⇌ CS(=O)CC(O)C(O)CC=O + hydrogen, [H][H]: loss of hydrogen from the alcohol | 81 | 43 | -7.6
- CS(=O)CC(O)C(O)CCO ⇌ CS(=O)CC(=O)C(O)CCO + hydrogen, [H][H]: loss of hydrogen from the alcohol | 75 | 37 | -6.4
- CS(=O)CC(O)C(O)CCO ⇌ CS(=O)C=CC(O)CCO + water, O: loss of water | 64 | 18 | -3.1
- CS(=O)CC(O)C(O)CCO + chlorine, ClCl ⇌ CS(=O)CC(O)C(O)C(Cl)CO + hydrogen chloride, Cl: chlorination of a saturated carbon | -126 | -121 | 21.1
- CS(=O)CC(O)C(O)CCO + methane, C ⇌ CCC(O)C(O)CS(C)=O + methanol, CO: exchange of groups with methane | 36 | 27 | -4.7
- CS(=O)CC(O)C(O)CCO + chlorine, ClCl ⇌ CS(=O)CC(O)C(O)CC(O)Cl + hydrogen chloride, Cl: chlorination of a saturated carbon | -145 | -137 | 24.1
- CS(=O)CC(O)C(O)CCO ⇌ CS(=O)CC=C(O)CCO + water, O: loss of water | 15 | -32 | 5.6